Bond strengths, calculated (gas phase, 298.15 K, machine-learned potential, ±1.7 kJ/mol)

**CSCCCl**

| bond | radicals formed | bond dissociation enthalpy (kJ/mol) |
| --- | --- | --- |
| C-S | methyl radical, [CH3] + [S]CCCl | 308 |
| C-S | C[S] + [CH2]CCl | 303 |
| C-C | [CH2]SC + [CH2]Cl | 338 |
| C-Cl | [CH2]CSC + chlorine atom, [Cl] | 351 |
| C-H | [CH2]SCCCl + hydrogen atom, [H] | 392 |
| C-H | CS[CH]CCl + hydrogen atom, [H] | 383 |
| C-H | CSC[CH]Cl + hydrogen atom, [H] | 405 |

**CSCCF**

| bond | radicals formed | bond dissociation enthalpy (kJ/mol) |
| --- | --- | --- |
| C-S | methyl radical, [CH3] + FCC[S] | 307 |
| C-S | C[S] + [CH2]CF | 306 |
| C-C | [CH2]SC + [CH2]F | 350 |
| C-F | [CH2]CSC + fluorine atom, [F] | 467 |
| C-H | [CH2]SCCF + hydrogen atom, [H] | 392 |
| C-H | CS[CH]CF + hydrogen atom, [H] | 386 |
| C-H | CSC[CH]F + hydrogen atom, [H] | 411 |

**CSCCS(C)=O**

| bond | radicals formed | bond dissociation enthalpy (kJ/mol) |
| --- | --- | --- |
| C-S | methyl radical, [CH3] + CS(=O)CC[S] | 309 |
| C-S | C[S] + [CH2]CS(C)=O | 298 |
| C-C | [CH2]SC + [CH2]S(C)=O | 342 |
| C-S | [CH2]CSC + C[S]=O | 222 |
| C-S | CSCC[S]=O + methyl radical, [CH3] | 228 |
| C-H | [CH2]SCCS(C)=O + hydrogen atom, [H] | 392 |
| C-H | CS[CH]CS(C)=O + hydrogen atom, [H] | 379 |
| C-H | CSC[CH]S(C)=O + hydrogen atom, [H] | 409 |
| C-H | [CH2]S(=O)CCSC + hydrogen atom, [H] | 424 |